Binding of pairs of molecules (calculated, isolated molecules, best geometry found, against the relaxed molecules far apart, ±0.004 eV)

{"pair": "CF (fluoromethane) with Fc1ccccc1 (fluorobenzene)", "energy_gained_on_contact_ev": 0.106, "closest_contact": "H···C 2.93 Å"}
{"pair": "N#CCP with CSC (dimethyl sulfide)", "energy_gained_on_contact_ev": 0.214, "closest_contact": "N···H 2.70 Å"}
{"pair": "CP(C)CCl with CC(C)=O (acetone)", "energy_gained_on_contact_ev": 0.244, "closest_contact": "H···O 2.37 Å"}
{"pair": "CC#CC(F)F with NC=O (formamide)", "energy_gained_on_contact_ev": 0.290, "closest_contact": "H···O 2.30 Å"}
{"pair": "C=NN with CO (methanol)", "energy_gained_on_contact_ev": 0.321, "closest_contact": "N···H 2.02 Å"}
{"pair": "CC(=O)O (acetic acid) with CS(C)(=O)=O (dimethyl sulfone)", "energy_gained_on_contact_ev": 0.547, "closest_contact": "H···O 1.75 Å"}
{"pair": "CC(N)=O (acetamide) with NO (hydroxylamine)", "energy_gained_on_contact_ev": 0.560, "closest_contact": "O···H 1.78 Å"}
{"pair": "c1cc[nH+]cc1 (pyridinium) with c1cc[nH]c1 (pyrrole)", "energy_gained_on_contact_ev": 0.784, "closest_contact": "H···C 2.14 Å"}